**Isomers of C8H15N (calculated, isolated molecules, 298.15 K, ±0.4 kcal/mol)**

| isomer | ΔH relative to the lowest isomer listed (kcal/mol) |
| --- | --- |
| CC(C)/C(=C/N)C1CC1 | 0.0 |
| CC/C(=C\CN)C1CC1 | 7.0 |